Calculated isomers of C5H3F2NO3 (isolated molecules, 298.15 K, ±0.02 eV):

| isomer | enthalpy above the lowest of these (eV) |
| --- | --- |
| O=[N+]([O-])c1ccc(C(F)F)o1 | 2.599 |
| O=C(O)c1cc(C(F)F)no1 | 0.000 |
| O=[N+]([O-])c1ccoc1C(F)F | 2.530 |